## Calculated reaction enthalpies from bond strengths (isolated molecules, 298.15 K, bond dissociation enthalpies in kcal/mol, ±0.5 kcal/mol)

O=C(OC[SiH3])OCCCO + S (hydrogen sulfide) -> O=C(OC[SiH3])OCS + CCO (ethanol): ΔH 7.6 kcal/mol
  broken: C-C in O=C(OC[SiH3])OCCCO 93.2, S-H in S (hydrogen sulfide) 90.9
  formed: C-S in O=C(OC[SiH3])OCS 74.6, C-H in CCO (ethanol) 101.9